**Electron affinities of radicals (computed, isolated molecules, 298.15 K, ±0.5 kcal/mol)**

| radical | anion | electron affinity (kcal/mol) |
| --- | --- | --- |
| [NH]Cc1ccncc1Cl | [NH-]Cc1ccncc1Cl | 32.7 |
| CC(C)C1[N]C1O | CC(C)C1[N-]C1O | 35.6 |
| C[Si](C)(C)CC([NH])O | C[Si](C)(C)CC([NH-])O | 37.4 |
| O=C1[CH]C(c2ccccc2)CCN1Br | O=C1[CH-]C(c2ccccc2)CCN1Br | 47.0 |
| C[Si](C)(C)CC(N)[O] | C[Si](C)(C)CC(N)[O-] | 50.4 |